# Conformers, computed (isolated molecules, atoms numbered as in the SMILES, hydrogens last, from a machine-learned potential, ±0.4 kJ/mol)

## CNC1CCCCC1

conformer	shape	relative energy (kJ/mol)
1	C1-N2-C3-C4 -166°; N2 on C3 equatorial	0.0
2	C1-N2-C3-C4 63°; N2 on C3 equatorial	8.0
3	C1-N2-C3-C4 -172°	25.2
4	C1-N2-C3-C4 -161°	27.9
5	C1-N2-C3-C4 -58°	28.3

## CN[C@H]1CCCC[C@]1(C=O)CNc1cccs1

conformer	shape	relative energy (kJ/mol)
1	C1-N2-C3-C4 75°; C7-C8-C9-O10 -146°; C7-C8-C11-N12 -174°; C8-C11-N12-C13 167°; C11-N12-C13-C14 142°; N2 on C3 axial; C9 on C8 equatorial; C11 on C8 axial; hydrogen bond N12-H···O10 2.15 Å	0.0
2	C1-N2-C3-C4 75°; C7-C8-C9-O10 15°; C7-C8-C11-N12 66°; C8-C11-N12-C13 178°; C11-N12-C13-C14 -12°; N2 on C3 axial; C9 on C8 equatorial; C11 on C8 axial	4.9
3	C1-N2-C3-C4 73°; C7-C8-C9-O10 -13°; C7-C8-C11-N12 54°; C8-C11-N12-C13 176°; C11-N12-C13-C14 12°; N2 on C3 axial; C9 on C8 equatorial; C11 on C8 axial	7.3
4	C1-N2-C3-C4 62°; C7-C8-C9-O10 3°; C7-C8-C11-N12 49°; C8-C11-N12-C13 70°; C11-N12-C13-C14 48°; N2 on C3 equatorial; C9 on C8 axial; C11 on C8 equatorial	11.3
5	C1-N2-C3-C4 67°; C7-C8-C9-O10 -14°; C7-C8-C11-N12 -177°; C8-C11-N12-C13 -116°; C11-N12-C13-C14 -154°; N2 on C3 axial; C9 on C8 equatorial; C11 on C8 axial	12.9

## CN[C@H]1CCCC[C@@]1(C=O)CNc1cccs1

conformer	shape	relative energy (kJ/mol)
1	C1-N2-C3-C4 70°; C7-C8-C9-O10 26°; C7-C8-C11-N12 -55°; C8-C11-N12-C13 -179°; C11-N12-C13-C14 162°; N2 on C3 axial; C9 on C8 axial; C11 on C8 equatorial	0.0
2	C1-N2-C3-C4 58°; C7-C8-C9-O10 -106°; C7-C8-C11-N12 -173°; C8-C11-N12-C13 -178°; C11-N12-C13-C14 -13°; hydrogen bond N2-H···O10 2.18 Å; hydrogen bond N12-H···N2 2.01 Å	2.3
3	C1-N2-C3-C4 142°; C7-C8-C9-O10 -164°; C7-C8-C11-N12 180°; C8-C11-N12-C13 180°; C11-N12-C13-C14 -162°; N2 on C3 axial; C9 on C8 axial; C11 on C8 equatorial; hydrogen bond N12-H···O10 2.20 Å	4.9
4	C1-N2-C3-C4 48°; C7-C8-C9-O10 -141°; C7-C8-C11-N12 44°; C8-C11-N12-C13 -99°; C11-N12-C13-C14 -35°; N2 on C3 axial; C9 on C8 axial; C11 on C8 equatorial; hydrogen bond N12-H···N2 2.23 Å	6.5
5	C1-N2-C3-C4 -51°; C7-C8-C9-O10 -114°; C7-C8-C11-N12 -178°; C8-C11-N12-C13 164°; C11-N12-C13-C14 149°; N2 on C3 axial; C9 on C8 axial; C11 on C8 equatorial	7.4

## CN[C@H]1CCCC[C@]1(N)/C=C/c1cnn(C)n1

conformer	shape	relative energy (kJ/mol)
1	C1-N2-C3-C4 65°; C7-C8-N9-H31 158°; C7-C8-C10-C11 116°; C10-C11-C12-C13 -4°; N2 on C3 equatorial; N9 on C8 axial; C10 on C8 equatorial	0.0
2	C1-N2-C3-C4 75°; C7-C8-N9-H31 -172°; C7-C8-C10-C11 17°; C10-C11-C12-C13 178°; N2 on C3 axial; N9 on C8 equatorial; C10 on C8 axial; hydrogen bond N2-H···N9 2.20 Å	5.7
3	C1-N2-C3-C4 57°; C7-C8-N9-H31 -74°; C7-C8-C10-C11 -10°; C10-C11-C12-C13 -3°; N2 on C3 equatorial; N9 on C8 axial; C10 on C8 equatorial	7.1
4	C1-N2-C3-C4 56°; C7-C8-N9-H31 -73°; C7-C8-C10-C11 143°; C10-C11-C12-C13 178°; N2 on C3 axial; N9 on C8 equatorial; C10 on C8 axial	10.0
5	C1-N2-C3-C4 79°; C7-C8-N9-H31 -170°; C7-C8-C10-C11 -139°; C10-C11-C12-C13 0°; N2 on C3 axial; N9 on C8 equatorial; C10 on C8 axial	11.8

## CN[C@H]1CCCC[C@@]1(N)/C=C/c1cnn(C)n1

conformer	shape	relative energy (kJ/mol)
1	C1-N2-C3-C4 137°; C7-C8-N9-H31 -54°; C7-C8-C10-C11 -137°; C10-C11-C12-C13 179°; N2 on C3 axial; N9 on C8 axial; C10 on C8 equatorial	0.0
2	C1-N2-C3-C4 69°; C7-C8-N9-H31 177°; C7-C8-C10-C11 7°; C10-C11-C12-C13 176°; N2 on C3 axial; N9 on C8 axial; C10 on C8 equatorial	0.1
3	C1-N2-C3-C4 80°; C7-C8-N9-H31 -59°; C7-C8-C10-C11 -124°; C10-C11-C12-C13 174°	15.7
4	C1-N2-C3-C4 82°; C7-C8-N9-H31 67°; C7-C8-C10-C11 -116°; C10-C11-C12-C13 10°	16.8
5	C1-N2-C3-C4 -60°; C7-C8-N9-H31 62°; C7-C8-C10-C11 2°; C10-C11-C12-C13 2°; N2 on C3 axial; N9 on C8 axial; C10 on C8 equatorial	17.6

## CN[C@H]1CCCC[C@H]1[C@H](C)c1cccc(C(C)(C)C)c1

conformer	shape	relative energy (kJ/mol)
1	C1-N2-C3-C4 75°; C7-C8-C9-C10 -61°; C8-C9-C11-C12 -113°; C14-C15-C16-C17 1°; N2 on C3 axial; C9 on C8 equatorial	0.0
2	C1-N2-C3-C4 63°; C7-C8-C9-C10 41°; C8-C9-C11-C12 -88°; C14-C15-C16-C17 -121°; N2 on C3 axial; C9 on C8 equatorial	13.5
3	C1-N2-C3-C4 79°; C7-C8-C9-C10 -38°; C8-C9-C11-C12 -124°; C14-C15-C16-C17 -1°; N2 on C3 equatorial; C9 on C8 axial	13.5
4	C1-N2-C3-C4 54°; C7-C8-C9-C10 170°; C8-C9-C11-C12 -94°; C14-C15-C16-C17 179°; N2 on C3 axial; C9 on C8 equatorial	13.9
5	C1-N2-C3-C4 61°; C7-C8-C9-C10 46°; C8-C9-C11-C12 97°; C14-C15-C16-C17 178°; N2 on C3 axial; C9 on C8 equatorial	14.1